## Bonds broken and formed, computed (isolated molecules, 298.15 K, bond dissociation enthalpies in kJ/mol, machine-learned potential, ±3 kJ/mol)

Nc1ccc(C2NC2c2cccs2)cc1 + hydrogen sulfide (S) -> 2-mercaptothiophene (Sc1cccs1) + Nc1ccc(C2CN2)cc1; broken C-C in Nc1ccc(C2NC2c2cccs2)cc1 478, S-H in hydrogen sulfide (S) 380; formed C-S in 2-mercaptothiophene (Sc1cccs1) 384, C-H in Nc1ccc(C2CN2)cc1 436; ΔH 858 - 820 = 38 kJ/mol